Conformers (computed, isolated molecules, atoms numbered as in the SMILES, hydrogens last, ±0.4 kJ/mol):

**CP(C)CC(=O)CB(O)O**

conformer: shape | energy above the lowest (kJ/mol)
- 1: C1-P2-C4-C5 174°; P2-C4-C5-O6 -100°; C4-C5-C7-B8 -147°; C5-C7-B8-O9 160°; C7-B8-O9-H21 178°; hydrogen bond O10-H···O6 1.89 Å | 0.0
- 2: C1-P2-C4-C5 66°; P2-C4-C5-O6 -110°; C4-C5-C7-B8 -120°; C5-C7-B8-O9 -35°; C7-B8-O9-H21 2°; hydrogen bond O9-H···O6 1.99 Å | 10.5
- 3: C1-P2-C4-C5 82°; P2-C4-C5-O6 94°; C4-C5-C7-B8 -137°; C5-C7-B8-O9 154°; C7-B8-O9-H21 -2°; hydrogen bond O10-H···O6 1.92 Å | 20.4
- 4: C1-P2-C4-C5 71°; P2-C4-C5-O6 -104°; C4-C5-C7-B8 -82°; C5-C7-B8-O9 144°; C7-B8-O9-H21 178° | 28.0
- 5: C1-P2-C4-C5 -73°; P2-C4-C5-O6 97°; C4-C5-C7-B8 -83°; C5-C7-B8-O9 33°; C7-B8-O9-H21 180° | 28.2

**CP(C)CC(=O)CBr**

- 1: C1-P2-C4-C5 -78°; P2-C4-C5-O6 92°; C4-C5-C7-Br8 -71° | 0.0
- 2: C1-P2-C4-C5 43°; P2-C4-C5-O6 78°; C4-C5-C7-Br8 -72° | 1.7
- 3: C1-P2-C4-C5 -42°; P2-C4-C5-O6 -79°; C4-C5-C7-Br8 -162° | 5.1

**CP(C)CC(=O)CC(C)(C)C**

- 1: C1-P2-C4-C5 174°; P2-C4-C5-O6 -95°; C4-C5-C7-C8 -165°; C5-C7-C8-C9 -66° | 0.0
- 2: C1-P2-C4-C5 60°; P2-C4-C5-O6 -76°; C4-C5-C7-C8 -174°; C5-C7-C8-C9 179° | 0.3
- 3: C1-P2-C4-C5 44°; P2-C4-C5-O6 82°; C4-C5-C7-C8 -101°; C5-C7-C8-C9 57° | 0.9
- 4: C1-P2-C4-C5 -177°; P2-C4-C5-O6 96°; C4-C5-C7-C8 -102°; C5-C7-C8-C9 55° | 1.2

**CP(C)CC(=O)CC1CC1**

- 1: C1-P2-C4-C5 176°; P2-C4-C5-O6 -94°; C4-C5-C7-C8 -162°; C5-C7-C8-C9 157° | 0.0
- 2: C1-P2-C4-C5 -77°; P2-C4-C5-O6 92°; C4-C5-C7-C8 163°; C5-C7-C8-C9 -157° | 0.1
- 3: C1-P2-C4-C5 43°; P2-C4-C5-O6 78°; C4-C5-C7-C8 171°; C5-C7-C8-C9 -161° | 0.7
- 4: C1-P2-C4-C5 76°; P2-C4-C5-O6 -90°; C4-C5-C7-C8 -175°; C5-C7-C8-C9 -158° | 2.0
- 5: C1-P2-C4-C5 172°; P2-C4-C5-O6 -111°; C4-C5-C7-C8 42°; C5-C7-C8-C9 74° | 3.1

**CP(C)CC(=O)CC=O**

- 1: C1-P2-C4-C5 -76°; P2-C4-C5-O6 95°; C4-C5-C7-C8 -80°; C5-C7-C8-O9 91° | 0.0
- 2: C1-P2-C4-C5 175°; P2-C4-C5-O6 -99°; C4-C5-C7-C8 71°; C5-C7-C8-O9 -8° | 0.0
- 3: C1-P2-C4-C5 -46°; P2-C4-C5-O6 -84°; C4-C5-C7-C8 -143°; C5-C7-C8-O9 131° | 0.3
- 4: C1-P2-C4-C5 178°; P2-C4-C5-O6 -92°; C4-C5-C7-C8 -172°; C5-C7-C8-O9 -128° | 0.6

**CP(C)CC(=O)CO**

- 1: C1-P2-C4-C5 -42°; P2-C4-C5-O6 -76°; C4-C5-C7-O8 -174°; C5-C7-O8-H19 -6°; hydrogen bond O8-H···O6 2.02 Å | 0.0
- 2: C1-P2-C4-C5 -76°; P2-C4-C5-O6 88°; C4-C5-C7-O8 175°; C5-C7-O8-H19 3°; hydrogen bond O8-H···O6 2.03 Å | 1.1
- 3: C1-P2-C4-C5 -76°; P2-C4-C5-O6 102°; C4-C5-C7-O8 2°; C5-C7-O8-H19 65° | 9.1